# Geometry (calculated, isolated molecules, Å, at the energy minimum)

## Cc1cc(Cl)ccc1/C(=C\c1cn[nH]c1)C(=O)Oc1ccccn1, C18H14ClN3O2

Rotational constants (GHz): 0.277, 0.146, 0.106

38
Cc1cc(Cl)ccc1/C(=C\c1cn[nH]c1)C(=O)Oc1ccccn1
C 1.4739 -1.7177 -0.1640
C 1.0553 -1.0053 1.0898
C 1.2712 -1.5861 2.3377
C 0.8773 -0.9285 3.4957
Cl 1.1605 -1.6777 5.0323
C 0.2594 0.3119 3.4451
C 0.0470 0.8936 2.2013
C 0.4414 0.2547 1.0278
C 0.2457 0.9366 -0.2738
C 1.0534 1.9123 -0.7323
C 2.2480 2.4401 -0.1130
C 3.0346 3.4928 -0.6455
N 4.0913 3.7622 0.1044
N 3.9977 2.8846 1.1220
C 2.9246 2.0772 1.0457
C -0.8660 0.5231 -1.1616
O -1.1141 0.9665 -2.2499
O -1.6097 -0.4611 -0.5730
C -2.5203 -1.0933 -1.4028
C -3.8647 -0.7720 -1.2871
C -4.7530 -1.4688 -2.0905
C -4.2575 -2.4356 -2.9589
C -2.8903 -2.6671 -2.9799
N -2.0197 -2.0079 -2.2067
H 0.6026 -1.9942 -0.7601
H 2.0289 -2.6227 0.0730
H 2.1031 -1.0780 -0.7835
H 1.7464 -2.5543 2.4113
H -0.0458 0.8063 4.3551
H -0.4236 1.8657 2.1380
H 0.7907 2.3382 -1.6943
H 2.8581 4.0551 -1.5471
H 4.6995 2.8961 1.8386
H 2.7273 1.3281 1.7911
H -4.1820 -0.0058 -0.5969
H -5.8116 -1.2582 -2.0437
H -4.9137 -2.9986 -3.6051
H -2.4657 -3.4120 -3.6391

## Cc1cc(Cl)ccc1C(=O)O, C8H7ClO2

Rotational constants (GHz): 2.223, 0.544, 0.438

18
Cc1cc(Cl)ccc1C(=O)O
C 0.8347 1.6739 -1.1772
C 0.4579 0.3360 -0.6072
C 0.9869 -0.8075 -1.2041
C 0.6751 -2.0720 -0.7269
Cl 1.3632 -3.4577 -1.4970
C -0.1735 -2.2445 0.3561
C -0.7038 -1.1164 0.9598
C -0.3998 0.1666 0.4959
C -0.9909 1.3381 1.1867
O -0.8081 2.4960 0.9013
O -1.7919 0.9865 2.2180
H -0.0443 2.2234 -1.5059
H 1.3247 2.2964 -0.4322
H 1.5049 1.5347 -2.0226
H 1.6498 -0.7110 -2.0518
H -0.4080 -3.2353 0.7141
H -1.3642 -1.2253 1.8056
H -2.1127 1.8181 2.5873

## Cc1cc(Cl)ccc1/C=N/[C@@H]1CCCS[C@@H]2CCC[C@@H]2C1, C18H24ClNS

Rotational constants (GHz): 0.593, 0.086, 0.084

45
Cc1cc(Cl)ccc1/C=N/[C@@H]1CCCS[C@@H]2CCC[C@@H]2C1
C 2.1755 -4.3394 -0.1219
C 2.0937 -3.8533 1.3013
C 2.4773 -4.7122 2.3307
C 2.4128 -4.2964 3.6516
Cl 2.8900 -5.3890 4.9069
C 1.9701 -3.0227 3.9856
C 1.5887 -2.1671 2.9665
C 1.6434 -2.5646 1.6277
C 1.2195 -1.6241 0.5771
N 0.8209 -0.4464 0.8455
C 0.4146 0.3959 -0.2702
C 1.3727 1.5867 -0.3028
C 1.2223 2.4952 -1.5285
C 0.6775 3.8803 -1.2084
S -0.9009 3.8796 -0.3304
C -1.8787 2.8492 -1.4451
C -3.3567 3.2514 -1.3426
C -4.1007 2.0162 -1.8321
C -3.3352 0.8990 -1.1361
C -1.8476 1.2927 -1.2422
C -1.0672 0.7216 -0.0570
H 1.1981 -4.3319 -0.6040
H 2.5532 -5.3588 -0.1491
H 2.8426 -3.7187 -0.7195
H 2.8269 -5.7095 2.1039
H 1.9272 -2.7178 5.0204
H 1.2373 -1.1694 3.1875
H 1.2562 -1.9810 -0.4569
H 0.5139 -0.1545 -1.2208
H 1.2370 2.1595 0.6164
H 2.3844 1.1795 -0.2723
H 2.1915 2.6295 -2.0129
H 0.5816 2.0212 -2.2751
H 1.3643 4.4125 -0.5486
H 0.5699 4.4690 -2.1203
H -1.5280 3.0795 -2.4532
H -3.5659 4.1613 -1.9013
H -3.6143 3.4376 -0.2962
H -5.1616 2.0286 -1.5877
H -4.0051 1.9263 -2.9170
H -3.6199 0.8772 -0.0805
H -3.5237 -0.0927 -1.5460
H -1.4450 0.8566 -2.1613
H -1.5424 -0.2278 0.2046
H -1.1703 1.3710 0.8142

## Cc1cc(Cl)ccc1/C=N/[C@@H]1CCCS[C@H]2CCC[C@H]2C1, C18H24ClNS

Rotational constants (GHz): 0.506, 0.102, 0.097

45
Cc1cc(Cl)ccc1/C=N/[C@@H]1CCCS[C@H]2CCC[C@H]2C1
C -4.3971 1.2148 -1.8332
C -4.1279 -0.1236 -1.1976
C -5.1993 -0.9783 -0.9420
C -4.9851 -2.2167 -0.3564
Cl -6.3365 -3.2557 -0.0577
C -3.7077 -2.6385 -0.0092
C -2.6411 -1.7934 -0.2633
C -2.8325 -0.5410 -0.8531
C -1.6700 0.3242 -1.1109
N -0.4866 -0.0110 -0.7864
C 0.5782 0.9307 -1.1022
C 1.5776 0.2498 -2.0387
C 2.2326 -1.0258 -1.4969
C 3.7180 -0.8710 -1.2023
S 4.1210 0.4844 -0.0779
C 3.0587 0.0569 1.3189
C 3.6758 0.6008 2.6136
C 2.4945 0.6513 3.5731
C 1.4015 1.2389 2.6896
C 1.5731 0.5610 1.3138
C 1.1373 1.5173 0.2008
H -5.4630 1.3397 -2.0099
H -3.8850 1.3127 -2.7903
H -4.0641 2.0337 -1.1961
H -6.2053 -0.6797 -1.2006
H -3.5614 -3.6064 0.4460
H -1.6326 -2.0885 -0.0104
H -1.8628 1.2823 -1.6039
H 0.1632 1.7843 -1.6592
H 2.3460 0.9820 -2.2975
H 1.0368 0.0182 -2.9582
H 2.1248 -1.8358 -2.2210
H 1.7098 -1.3596 -0.6010
H 4.2667 -0.6459 -2.1183
H 4.1249 -1.7960 -0.7916
H 3.0568 -1.0338 1.3704
H 4.5112 -0.0092 2.9513
H 4.0506 1.6143 2.4444
H 2.6898 1.2414 4.4673
H 2.2276 -0.3603 3.8881
H 1.5733 2.3138 2.5820
H 0.3939 1.1066 3.0827
H 0.9268 -0.3168 1.2771
H 1.9560 2.1966 -0.0469
H 0.3312 2.1313 0.6137

## Cc1cc(Cl)ccc1/C=N\[C@@H]1CCCS[C@@H]2CCC[C@@H]2C1, C18H24ClNS

Rotational constants (GHz): 0.449, 0.124, 0.104

45
Cc1cc(Cl)ccc1/C=N\[C@@H]1CCCS[C@@H]2CCC[C@@H]2C1
C 4.6023 0.1537 -1.6700
C 4.1087 0.0663 -0.2526
C 4.8452 -0.6322 0.7004
C 4.3960 -0.7118 2.0115
Cl 5.3333 -1.5854 3.1753
C 3.2138 -0.1032 2.4042
C 2.4729 0.5844 1.4516
C 2.9001 0.6705 0.1270
C 2.1253 1.4407 -0.8837
N 0.9089 1.3053 -1.2353
C 0.0820 0.2519 -0.6597
C -0.4719 -0.5786 -1.8186
C -1.3897 0.1793 -2.7870
C -2.8646 -0.1873 -2.6777
S -3.7823 0.4000 -1.2351
C -3.1489 -0.6255 0.1188
C -4.2816 -0.7491 1.1702
C -3.6231 -0.5048 2.5276
C -2.5287 0.4954 2.1850
C -1.9166 -0.0780 0.9063
C -0.9906 0.9066 0.2052
H 5.4874 -0.4627 -1.8079
H 3.8392 -0.1764 -2.3739
H 4.8617 1.1803 -1.9318
H 5.7718 -1.1160 0.4246
H 2.8844 -0.1664 3.4303
H 1.5536 1.0719 1.7458
H 2.6852 2.2181 -1.4035
H 0.6669 -0.4238 -0.0254
H 0.3875 -0.9745 -2.3626
H -0.9910 -1.4465 -1.4051
H -1.2599 1.2539 -2.6601
H -1.0847 -0.0457 -3.8114
H -2.9937 -1.2704 -2.7387
H -3.4145 0.2488 -3.5130
H -2.9218 -1.5989 -0.3157
H -5.0265 0.0281 0.9880
H -4.7949 -1.7057 1.0959
H -4.3291 -0.1444 3.2737
H -3.1722 -1.4236 2.9086
H -2.9688 1.4738 1.9690
H -1.7871 0.6278 2.9729
H -1.3284 -0.9570 1.1989
H -1.5734 1.6102 -0.3914
H -0.4822 1.5012 0.9692

## Cc1cc(Cl)nc(C#N)c1SCC(=O)O[C@@H](O)Cl, C10H8Cl2N2O3S

Rotational constants (GHz): 0.394, 0.291, 0.238

26
Cc1cc(Cl)nc(C#N)c1SCC(=O)O[C@@H](O)Cl
C 1.9898 0.3211 1.9126
C 0.5073 0.4299 1.7354
C -0.3574 -0.2693 2.5643
C -1.7292 -0.1827 2.3420
Cl -2.7908 -1.0814 3.3616
N -2.2898 0.5375 1.3943
C -1.4576 1.2302 0.6077
C -2.0897 2.0160 -0.4239
N -2.5685 2.6339 -1.2775
C -0.0648 1.2142 0.7169
S 0.9681 2.1747 -0.3501
C 0.6533 1.3769 -1.9493
C 0.7408 -0.1207 -1.8203
O 1.7127 -0.7333 -1.4554
O -0.4330 -0.6898 -2.1559
C -0.5530 -2.1009 -2.0037
O 0.4399 -2.8122 -2.5805
Cl -0.7286 -2.4464 -0.2445
H 2.4457 -0.0540 0.9967
H 2.2243 -0.3516 2.7335
H 2.4319 1.2945 2.1187
H 0.0207 -0.8930 3.3605
H 1.4608 1.7213 -2.5933
H -0.3058 1.6772 -2.3592
H -1.4970 -2.3583 -2.4634
H 1.2699 -2.5337 -2.1674